Isomers (computed, gas phase, 298.15 K, ±1 kJ/mol):

**C5H12BNO3**

isomer	relative enthalpy (kJ/mol)
N[C@H]1CCOC[C@@H]1B(O)O	10
N[C@H]1CCOC[C@H]1B(O)O	0

**C11H21NOS**

isomer	relative enthalpy (kJ/mol)
OCC[C@H]1CCC[C@@H]2CSCCN[C@@H]12	8
OCC[C@H]1CCC[C@@H]2CSCCN[C@H]12	4
OCC[C@H]1CCC[C@H]2CSCCN[C@H]12	0
OCC[C@H]1CCC[C@H]2CSCCN[C@@H]12	0

**C13H15N**

isomer	relative enthalpy (kJ/mol)
C#CCC/C(Cc1ccccc1)=N/C	0
C#CCC/C(Cc1ccccc1)=N\C	0